One bond to hydrogen stretched or pressed, calculated positions (Å) and forces (kcal/mol/Å, ±0.2). Atoms in the order of the SMILES, hydrogens last

molecule                           bond    relaxed length (Å)  length (Å)  force on H, away from its neighbour (kcal/mol/Å)  energy above the relaxed shape (kcal/mol)
N#CCc1cc([C@@H]2CO2)[nH]n1         C8–H17  1.082               0.995       89.2                                              3.6
C#C[C@@H]1COC(=O)[C@@H]1Oc1ccccc1  C4–H19  1.085               1.192       -62.1                                             3.7

## N#CCc1cc([C@@H]2CO2)[nH]n1

Positions:
N1 -3.317 1.831 -1.988
C2 -2.366 2.170 -1.424
C3 -1.144 2.577 -0.732
C4 -0.358 1.398 -0.241
C5 -0.297 0.095 -0.775
C6 0.599 -0.563 0.040
C7 1.094 -1.950 0.065
C8 0.878 -2.804 1.237
O9 2.146 -2.184 1.004
N10 1.005 0.333 0.963
N11 0.436 1.541 0.813
H12 -1.403 3.216 0.111
H13 -0.548 3.174 -1.423
H14 -0.844 -0.304 -1.611
H15 1.229 -2.424 -0.898
H16 0.321 -2.404 2.074
H17 0.870 -3.793 1.124
H18 1.698 0.178 1.673

Forces:
N1 0.8 0.2 0.6
C2 -1.0 -0.2 -0.8
C3 0.3 0.5 0.9
C4 -0.1 -0.3 -0.2
C5 0.0 0.0 0.2
C6 0.4 -0.4 -0.3
C7 0.1 1.0 1.4
C8 -1.3 85.4 10.6
O9 1.2 1.0 -1.1
N10 -0.3 0.1 -0.2
N11 0.1 0.4 0.2
H12 0.0 -0.4 -0.4
H13 -0.1 -0.1 0.0
H14 0.0 0.1 0.0
H15 0.1 -0.2 -0.1
H16 -0.2 1.5 -0.2
H17 -0.1 -88.6 -10.3
H18 0.1 -0.2 0.0

## C#C[C@@H]1COC(=O)[C@@H]1Oc1ccccc1

Positions:
C1 0.198 3.425 1.627
C2 -0.597 2.532 1.483
C3 -1.568 1.460 1.338
C4 -1.751 0.599 2.592
O5 -2.353 -0.613 2.108
C6 -2.105 -0.771 0.789
O7 -2.520 -1.694 0.154
C8 -1.226 0.392 0.305
O9 0.134 0.055 0.463
C10 0.779 -0.552 -0.588
C11 2.169 -0.468 -0.556
C12 2.912 -1.051 -1.569
C13 2.278 -1.713 -2.618
C14 0.893 -1.796 -2.633
C15 0.129 -1.224 -1.617
H16 0.902 4.210 1.747
H17 -2.539 1.877 1.064
H18 -0.794 0.366 3.054
H19 -2.493 1.080 3.392
H20 -1.453 0.672 -0.722
H21 2.640 0.061 0.260
H22 3.991 -0.981 -1.544
H23 2.860 -2.164 -3.408
H24 0.390 -2.320 -3.432
H25 -0.944 -1.338 -1.615

Forces:
C1 -0.1 0.0 0.1
C2 -0.1 -0.2 0.2
C3 -1.1 0.8 1.4
C4 -36.7 22.3 37.0
O5 0.1 1.7 2.3
C6 -0.2 0.1 -1.3
O7 0.1 0.1 0.3
C8 0.4 -0.6 -0.2
O9 -0.5 0.3 0.6
C10 0.8 -0.6 -1.0
C11 -0.4 0.7 1.0
C12 0.6 -0.4 -0.9
C13 -0.1 0.0 0.4
C14 0.7 0.2 0.0
C15 -0.5 0.5 0.7
H16 0.0 0.0 -0.1
H17 0.0 0.0 -0.2
H18 -1.3 0.6 1.7
H19 39.0 -25.0 -41.4
H20 0.0 0.1 0.1
H21 -0.2 -0.2 -0.3
H22 -0.3 0.0 0.0
H23 -0.1 0.0 -0.1
H24 -0.2 -0.2 -0.3
H25 0.2 -0.1 0.0